Bonds broken and formed, computed (gas phase, 298.15 K, bond dissociation enthalpies in kJ/mol, from a machine-learned potential, ±2 kJ/mol):

OCC1CSCS1 + CCl -> COCC1CSCS1 + Cl; broken O-H in OCC1CSCS1 439, C-Cl in CCl 350; formed O-C in COCC1CSCS1 347, H-Cl in Cl 431; ΔH 789 - 778 = 11 kJ/mol